**Bond dissociation enthalpies of COC1CCC(=O)C(C=O)C1 (computed, gas phase, 298.15 K, machine-learned potential, ±0.5 kcal/mol)**

bond: radicals formed; bond dissociation enthalpy (kcal/mol)
C-O: [CH3] + [O]C1CCC(=O)C(C=O)C1; 85.1
C-O: C[O] + O=CC1C[CH]CCC1=O; 87.5
C-C: COC1C[CH]C(=O)CC1 + [CH]=O; 74.2
C-H: [CH2]OC1CCC(=O)C(C=O)C1 + [H]; 95.7
C-H: CO[C]1CCC(=O)C(C=O)C1 + [H]; 96.7
C-H: COC1[CH]CC(=O)C(C=O)C1 + [H]; 99.3
C-H: COC1C[CH]C(=O)C(C=O)C1 + [H]; 90.2
C-H: COC1CCC(=O)[C](C=O)C1 + [H]; 85.5
C-H: COC1CCC(=O)C([C]=O)C1 + [H]; 90.3
C-H: COC1[CH]C(C=O)C(=O)CC1 + [H]; 99.2